Proton affinities (computed, isolated molecules, 298.15 K, machine-learned potential, ±0.5 kcal/mol)

C=CC1CCCC(N)N1:

ion formed: atom, proton affinity (kcal/mol)
C=CC1CCCC(N)[NH2+]1: N, 232.3
C=CC1CCCC([NH3+])N1: N, 222.8

CN(C)C1CCSO1:

C[NH+](C)C1CCSO1: N, 226.1

ClCCC#CC1CO1:

ClCCC#CC1C[OH+]1: O, 194.0